Calculated positions (Å), relaxed molecules. Atoms in no particular order

Positions:
N1 -0.615 1.779 1.479
C2 -0.462 -0.348 0.133
O3 -1.499 -0.685 -0.333
C4 0.875 -1.072 -1.658
F5 0.408 -2.304 -1.653
O6 -0.127 -0.284 2.536
F7 0.227 -0.361 -2.555
O8 0.777 -0.497 -0.398
O9 -0.762 2.353 2.531
O10 -0.630 2.243 0.348
C11 -0.345 0.270 1.522
F12 2.154 -1.092 -1.953

SMILES: O=C(OC(F)(F)F)C(=O)[N+](=O)[O-]

---

Positions:
H1 -0.784 -0.096 3.222
H2 -1.017 -1.733 1.809
H3 0.942 0.604 -0.613
H4 1.093 1.692 2.707
C5 0.024 1.838 2.787
H6 -2.721 0.170 1.964
C7 -0.804 0.646 2.417
H8 1.049 -2.421 -4.520
C9 0.959 -0.057 -1.464
H10 -0.014 -3.153 -2.424
C11 -0.479 2.998 3.199
C12 1.026 -1.755 -3.669
C13 0.427 -2.167 -2.487
H14 -0.621 -2.859 -0.201
N15 -2.165 0.989 2.165
C16 -0.510 -1.211 1.003
O17 -0.123 0.058 1.286
C18 1.594 -0.489 -3.756
H19 2.002 1.337 -2.707
C20 1.558 0.353 -2.650
H21 0.171 3.820 3.460
C22 0.378 -1.329 -1.365
H23 -1.546 3.142 3.292
C24 -0.275 -1.835 -0.159
H25 2.063 -0.164 -4.674
H26 -2.229 1.621 1.378

SMILES: C=C[C@@H](N)O/C=C\c1ccccc1